Reaction energies, calculated (gas phase, 298.15 K, ±1.8 to 4 kJ/mol)

| reaction | type | heat of reaction (kJ/mol) | ΔG (kJ/mol) |
| --- | --- | --- | --- |
| Cc1ccc(C2CCC=C2C2CCC2)cc1 + ClCl (chlorine) ⇌ Cc1ccc(C2CCC=C2C2CCC2)c(Cl)c1 + Cl (hydrogen chloride) | chlorination of the aromatic ring | -123 | -119 |
| Cc1ccc(C2CCC=C2C2CCC2)cc1 + Cl (hydrogen chloride) ⇌ Cc1ccc(C2CCCC2(Cl)C2CCC2)cc1 | addition of hydrogen chloride to the C=C bond | -57 | -8 |
| ClC1C=CCC1 + [H][H] (hydrogen) ⇌ ClC1CCCC1 (chlorocyclopentane) | hydrogenation of the C=C bond | -114 | -78 |
| ClC1C=CCC1 + ClCl (chlorine) ⇌ ClC1(Cl)C=CCC1 + Cl (hydrogen chloride) | chlorination of a saturated carbon | -117 | -114 |
| ClCC1=CCCC1 + Br (hydrogen bromide) ⇌ ClCC1CCCC1Br | addition of hydrogen bromide to the C=C bond | -66 | -19 |
| ClCC1=CCCC1 + Cl (hydrogen chloride) ⇌ ClCC1(Cl)CCCC1 | addition of hydrogen chloride to the C=C bond | -61 | -14 |
| Clc1ccc(C2C=CCC2)cc1 + O[N+](=O)[O-] (nitric acid) ⇌ O=[N+]([O-])c1cc(C2C=CCC2)ccc1Cl + O (water) | nitration of the aromatic ring with nitric acid | -100 | -94 |
| Clc1ccc(C2C=CCC2)cc1 + [H][H] (hydrogen) ⇌ Clc1ccc(C2CCCC2)cc1 ((4-chlorophenyl)cyclopentane) | hydrogenation of the C=C bond | -109 | -72 |
| FC(F)(F)C1=CCCC1Oc1ccccc1 + [H][H] (hydrogen) ⇌ FC(F)(F)C1CCCC1Oc1ccccc1 | hydrogenation of the C=C bond | -127 | -88 |
| FC(F)(F)C1=CCCC1Oc1ccccc1 + C (methane) ⇌ CC1=CCCC1Oc1ccccc1 + FC(F)F (fluoroform) | exchange of groups with methane | 17 | 8 |
| FC(F)(F)C1=CCCC1c1ccco1 + ClCl (chlorine) ⇌ FC(F)(F)C1=CCC(Cl)C1c1ccco1 + Cl (hydrogen chloride) | chlorination of a saturated carbon | -124 | -122 |
| FC(F)(F)C1=CCCC1c1ccco1 + Br (hydrogen bromide) ⇌ FC(F)(F)C1C(Br)CCC1c1ccco1 | addition of hydrogen bromide to the C=C bond | -71 | -23 |
| FC(F)(F)C1C=CCC1 + [H][H] (hydrogen) ⇌ FC(F)(F)C1CCCC1 (trifluoromethylcyclopentane) | hydrogenation of the C=C bond | -112 | -77 |
| FC(F)(F)C1C=CCC1 + C (methane) ⇌ CC1C=CCC1 + FC(F)F (fluoroform) | exchange of groups with methane | 42 | 35 |
| FC(F)(F)OC1=CCCC1 + O (water) ⇌ OC1CCCC1OC(F)(F)F | addition of water to the C=C bond | -41 | 6 |
| FC(F)(F)OC1=CCCC1 + ClCl (chlorine) ⇌ FC(F)(F)OC1=CCC(Cl)C1 + Cl (hydrogen chloride) | chlorination of a saturated carbon | -125 | -122 |
| FC(F)(F)OC1C=CCC1 + ClCl (chlorine) ⇌ FC(F)(F)OC1C=CCC1Cl + Cl (hydrogen chloride) | chlorination of a saturated carbon | -120 | -116 |
| FC(F)(F)OC1C=CCC1 + Br (hydrogen bromide) ⇌ FC(F)(F)OC1CCC(Br)C1 | addition of hydrogen bromide to the C=C bond | -67 | -20 |
| FC(F)(F)c1ccc(C2=CCCC2)cc1 + ClCl (chlorine) ⇌ FC(F)(F)c1ccc(C2=CCCC2)c(Cl)c1 + Cl (hydrogen chloride) | chlorination of the aromatic ring | -110 | -107 |
| FC(F)(F)c1ccc(C2=CCCC2)cc1 + Br (hydrogen bromide) ⇌ FC(F)(F)c1ccc(C2CCCC2Br)cc1 | addition of hydrogen bromide to the C=C bond | -49 | -1 |
| FC(F)(F)c1ccc(C2C=CCC2)cc1 + O (water) ⇌ OC1CCC(c2ccc(C(F)(F)F)cc2)C1 | addition of water to the C=C bond | -39 | 10 |
| FC(F)(F)c1ccc(C2C=CCC2)cc1 + [H][H] (hydrogen) ⇌ FC(F)(F)c1ccc(C2CCCC2)cc1 ((4-(trifluoromethyl)phenyl)cyclopentane) | hydrogenation of the C=C bond | -110 | -74 |
| FC(F)C1=CCCC1C1CC1 + BrBr (bromine) ⇌ FC(F)C1(Br)C(Br)CCC1C1CC1 | addition of bromine to the C=C bond | -106 | -54 |
| FC(F)C1=CCCC1C1CC1 + Cl (hydrogen chloride) ⇌ FC(F)C1(Cl)CCCC1C1CC1 | addition of hydrogen chloride to the C=C bond | -60 | -12 |